Tautomeric equilibria, calculated (isolated molecules, 298.15 K, from a machine-learned potential, ±0.03 eV)

tautomer A: tautomer B | ΔH (A to B) (eV) | ΔG (A to B) (eV)
- COC(O)=COC(=O)c1cccc(Br)c1: COC(=O)COC(=O)c1cccc(Br)c1 | -1.177 | -1.171
- COC(O)=COC(=O)c1cccc(C#N)c1: COC(=O)COC(=O)c1cccc(C#N)c1 | -1.183 | -1.162
- COC(O)=COC(=O)c1cccc(C(=O)O)c1: COC(=O)COC(=O)c1cccc(C(=O)O)c1 | -1.164 | -1.156
- C=C(O)c1cccc(C(=O)OC=C(O)OC)c1: COC(=O)COC(=O)c1cccc(C(C)=O)c1 | -1.700 | -1.706
- COC(O)=COC(=O)c1cccc(C(C)=O)c1: COC(=O)COC(=O)c1cccc(C(C)=O)c1 | -1.186 | -1.165
- C=C(O)c1cccc(C(=O)OCC(=O)OC)c1: COC(=O)COC(=O)c1cccc(C(C)=O)c1 | -0.535 | -0.549
- COC(O)=COC(=O)c1cccc(C(F)(F)F)c1: COC(=O)COC(=O)c1cccc(C(F)(F)F)c1 | -1.177 | -1.171
- COC(O)=COC(=O)c1cccc(C)c1: COC(=O)COC(=O)c1cccc(C)c1 | -1.164 | -1.156